Molecules in contact (calculated, isolated molecules, best geometry found, against the relaxed molecules far apart, ±0.004 eV)

pair	interaction energy (eV)	closest contact
CC#N with [H][H]	-0.032	H···H 2.82 Å
O=C(O)OC[SiH3] with CC	-0.079	H···H 2.02 Å
Fc1ccccc1 with CP	-0.131	F···H 2.71 Å
C=NCCC with CN(C)C	-0.171	H···H 2.49 Å
FC1=CC1 with CN(C)C	-0.171	H···N 2.28 Å
NC=O with Fc1ccccc1	-0.184	H···C 2.66 Å
C=C(F)C1CC1 with CNC(C)=O	-0.217	H···O 2.31 Å
F[C@@H](Cl)[C@@H]1CO1 with CSC	-0.221	O···H 2.52 Å
N=C=NCF with Nc1ccccc1	-0.296	F···H 2.36 Å
SCBr with OC=O	-0.328	H···O 2.32 Å
CC(=C=O)CF with O=c1cc[nH]c(=O)[nH]1	-0.391	F···H 1.89 Å
N#CC1=C[C@@H]1[SiH3] with O=c1cccc[nH]1	-0.396	N···H 2.12 Å